## Reaction thermochemistry, computed (gas phase, 298.15 K, ±3 kJ/mol)

reaction: type | ΔH (kJ/mol) | Gibbs energy of reaction (kJ/mol) | log10 K
- C=Cc1ncccc1Cc1ccccc1 + ClCl (chlorine) ⇌ C=Cc1ncccc1C(Cl)c1ccccc1 + Cl (hydrogen chloride): chlorination of a saturated carbon | -114.4 | -111.6 | 19.6
- C=Cc1ncccc1Cc1ccccc1 + BrBr (bromine) ⇌ BrCC(Br)c1ncccc1Cc1ccccc1: addition of bromine to the C=C bond | -121.2 | -70.2 | 12.3
- C=Cc1ncccc1Cc1ccccc1 + Br (hydrogen bromide) ⇌ CC(Br)c1ncccc1Cc1ccccc1: addition of hydrogen bromide to the C=C bond | -74.9 | -28.1 | 4.9
- C=Cc1ncccc1Cc1ccccc1 + C (methane) ⇌ C=Cc1ncccc1C + Cc1ccccc1 (toluene): exchange of groups with methane | 10.8 | -3.3 | 0.6
- CC(=O)C=CC=NB(O)O + Br (hydrogen bromide) ⇌ CC(=O)CC(Br)C=NB(O)O: addition of hydrogen bromide to the C=C bond | -55.5 | -10.9 | 1.9
- CC(=O)C=CC=NB(O)O + [H][H] (hydrogen) ⇌ CC(O)C=CC=NB(O)O: hydrogenation of the C=O bond | -55.1 | -17.5 | 3.1
- CC(=O)C=CC=NB(O)O + [H][H] (hydrogen) ⇌ CC(=O)CCC=NB(O)O: hydrogenation of the C=C bond | -110.2 | -76.3 | 13.4
- CC(=O)C=CC=NB(O)O + CN (methylamine) ⇌ CN=C(C)C=CC=NB(O)O + O (water): imine formation with methylamine | -9.5 | -4.8 | 0.8
- O=C(O)COC(=O)NC[N+](=O)[O-] ⇌ COC(=O)NC[N+](=O)[O-] + O=C=O (carbon dioxide): loss of carbon dioxide | -33.6 | -80.4 | 14.1
- O=C(O)COC(=O)NC[N+](=O)[O-] + 3 [H][H] (hydrogen) ⇌ NCNC(=O)OCC(=O)O + 2 O (water): reduction of the nitro group with hydrogen | -446.0 | -433.7 | 76.0
- O=C(O)COC(=O)NC[N+](=O)[O-] + CN (methylamine) ⇌ CNC(=O)COC(=O)NC[N+](=O)[O-] + O (water): condensation of the acid with methylamine | -33.3 | -28.9 | 5.1
- O=C(O)COC(=O)NC[N+](=O)[O-] + C (methane) ⇌ CC(=O)O (acetic acid) + COC(=O)NC[N+](=O)[O-]: exchange of groups with methane | 4.4 | -8.9 | 1.6
- NC(=O)c1cc(O)on1 + O (water) ⇌ N (ammonia) + O=C(O)c1cc(O)on1: hydrolysis of the C(=O)-N bond | 22.3 | 24.6 | -4.3
- NC(=O)c1cc(O)on1 + ClCl (chlorine) ⇌ NC(=O)c1noc(O)c1Cl + Cl (hydrogen chloride): chlorination of the aromatic ring | -92.7 | -90.0 | 15.8
- NC(=O)c1cc(O)on1 + C (methane) ⇌ Cc1cc(O)on1 + NC=O (formamide): exchange of groups with methane | 27.4 | 17.7 | -3.1
- NC(=O)c1cc(O)on1 + O[N+](=O)[O-] (nitric acid) ⇌ NC(=O)c1noc(O)c1[N+](=O)[O-] + O (water): nitration of the aromatic ring with nitric acid | -100.3 | -90.9 | 15.9
- COCCC(N)(C#N)C(C)=O + CO (methanol) ⇌ COCCC(N)(C#N)C(C)(O)OC: addition of methanol to the carbonyl group | -60.1 | -1.2 | 0.2
- COCCC(N)(C#N)C(C)=O + ClCl (chlorine) ⇌ COCC(Cl)C(N)(C#N)C(C)=O + Cl (hydrogen chloride): chlorination of a saturated carbon | -119.8 | -115.9 | 20.3
- COCCC(N)(C#N)C(C)=O + C#N (hydrogen cyanide) ⇌ COCCC(N)(C#N)C(C)(O)C#N: addition of hydrogen cyanide to the carbonyl group | -59.9 | -8.9 | 1.6
- COCCC(N)(C#N)C(C)=O + [H][H] (hydrogen) ⇌ COCCC(N)(C#N)C(C)O: hydrogenation of the C=O bond | -67.9 | -30.1 | 5.3
- C=Cc1c(S)cccc1Br + O (water) ⇌ CC(O)c1c(S)cccc1Br: addition of water to the C=C bond | -46.1 | 3.4 | -0.6
- C=Cc1c(S)cccc1Br + ClCl (chlorine) ⇌ C=Cc1c(S)cc(Cl)cc1Br + Cl (hydrogen chloride): chlorination of the aromatic ring | -119.3 | -117.4 | 20.6
- C=Cc1c(S)cccc1Br + Cl (hydrogen chloride) ⇌ Sc1cccc(Br)c1CCCl: addition of hydrogen chloride to the C=C bond | -67.9 | -22.8 | 4.0
- C=Cc1c(S)cccc1Br + O[N+](=O)[O-] (nitric acid) ⇌ C=Cc1c(Br)ccc([N+](=O)[O-])c1S + O (water): nitration of the aromatic ring with nitric acid | -110.4 | -102.3 | 17.9
- NC1CCCC(S)N1 + ClCl (chlorine) ⇌ NC1NC(S)CCC1Cl + Cl (hydrogen chloride): chlorination of a saturated carbon | -127.5 | -126.0 | 22.1
- NC1CCCC(S)N1 + ClCl (chlorine) ⇌ NC1CC(Cl)CC(S)N1 + Cl (hydrogen chloride): chlorination of a saturated carbon | -129.3 | -126.6 | 22.2
- CC(C)(C)CS(=O)(=O)c1nc[nH]n1 + ClCl (chlorine) ⇌ CC(C)(C)CS(=O)(=O)c1n[nH]c(Cl)n1 + Cl (hydrogen chloride): chlorination of the aromatic ring | -107.3 | -104.4 | 18.3
- CC(C)(C)CS(=O)(=O)c1nc[nH]n1 + O[N+](=O)[O-] (nitric acid) ⇌ CC(C)(C)CS(=O)(=O)c1n[nH]c([N+](=O)[O-])n1 + O (water): nitration of the aromatic ring with nitric acid | -84.1 | -77.1 | 13.5
- CC(C)(C)CS(=O)(=O)c1nc[nH]n1 + ClCl (chlorine) ⇌ CC(C)(CCl)CS(=O)(=O)c1nc[nH]n1 + Cl (hydrogen chloride): chlorination of a saturated carbon | -123.8 | -118.5 | 20.8
- CC(C)(C)CS(=O)(=O)c1nc[nH]n1 + ClCl (chlorine) ⇌ CC(C)(C)C(Cl)S(=O)(=O)c1nc[nH]n1 + Cl (hydrogen chloride): chlorination of a saturated carbon | -102.2 | -99.5 | 17.4